Distorted molecules, computed positions (Å) and forces (eV/Å, ±0.009). Atoms in the order of the SMILES, hydrogens last

# C=C(/C=C\C=O)c1ccco1

Energy above the relaxed shape: 4.46 eV

19
positions, forces
C 0.11 1.97 0.01 9.12 -5.60 -6.85
C 0.48 0.57 0.03 -8.61 5.05 5.10
C 1.45 -0.11 -0.62 1.56 -1.99 2.95
C 1.75 0.05 -1.86 4.83 -2.19 -6.88
C 1.02 0.69 -2.96 -1.23 2.88 -2.69
O 1.46 0.91 -4.17 -1.70 -1.33 5.31
C -0.53 -0.23 0.95 4.96 3.23 -4.30
C -0.67 -1.53 1.09 7.95 -2.12 -6.83
C -1.54 -1.78 1.95 -9.83 -1.54 8.47
C -2.01 -0.49 2.32 -2.93 -3.37 3.07
O -1.37 0.44 1.69 0.66 2.02 -0.43
H -0.49 2.50 0.55 -3.76 2.64 3.11
H 0.95 2.48 -0.77 -2.63 -0.56 2.43
H 1.97 -0.78 0.09 0.14 0.20 -1.06
H 2.72 -0.56 -2.32 -2.56 1.62 1.32
H -0.08 1.15 -2.59 2.53 -1.24 -1.27
H 0.00 -2.24 0.57 -0.59 0.45 0.20
H -2.10 -2.73 2.38 1.74 2.08 -1.17
H -2.75 -0.17 3.05 0.33 -0.22 -0.47

# c1ccc(C[C@H]2CO2)cc1

Energy above the relaxed shape: 0.52 eV

20
positions, forces
C 1.13 1.93 -2.06 4.75 2.12 2.59
C 0.10 1.23 -2.48 -3.58 -1.10 -2.38
C -0.46 0.19 -1.76 2.33 0.14 2.25
C 0.16 -0.17 -0.51 -1.67 -0.15 -1.15
C -0.43 -1.31 0.33 -0.83 2.02 -0.61
C -1.10 -0.75 1.55 -0.37 0.03 0.90
C -1.15 -1.51 2.81 1.64 -1.07 -0.89
O -0.24 -0.41 2.65 -0.14 0.05 -0.21
C 1.22 0.57 -0.02 0.49 0.70 -2.03
C 1.79 1.60 -0.81 -2.77 -1.09 -0.67
H 1.58 2.77 -2.62 -0.56 -0.63 0.17
H -0.38 1.54 -3.44 0.40 -0.37 0.78
H -1.29 -0.35 -2.10 -1.02 -0.63 -0.51
H -1.19 -1.83 -0.24 -0.13 -0.30 -0.33
H 0.33 -1.97 0.60 0.97 -1.04 0.54
H -1.92 -0.01 1.41 0.53 -0.32 -0.18
H -1.89 -1.36 3.54 -0.87 0.20 0.61
H -0.64 -2.50 2.83 -0.57 0.88 0.00
H 1.66 0.27 0.88 0.48 -0.13 1.12
H 2.59 2.14 -0.40 0.91 0.70 0.02